Computed bond strengths (gas phase, 298.15 K, ±0.4 kcal/mol)

CP(C)C#[N+][O-]

| bond | radicals formed | bond dissociation enthalpy (kcal/mol) |
| --- | --- | --- |
| C-P | methyl radical ([CH3]) + C[P]C#[N+][O-] | 69.6 |
| C-P | C[P]C + [C]#[N+][O-] | 85.9 |
| C-H | [CH2]P(C)C#[N+][O-] + hydrogen atom ([H]) | 99.3 |

C[Si](C)(C)C#[N+][O-]

| bond | radicals formed | bond dissociation enthalpy (kcal/mol) |
| --- | --- | --- |
| C-Si | methyl radical ([CH3]) + C[Si](C)C#[N+][O-] | 92.4 |
| C-H | [CH2][Si](C)(C)C#[N+][O-] + hydrogen atom ([H]) | 101.9 |
| C-Si | C[Si](C)C + [C]#[N+][O-] | 112.3 |